**Vibrations of CN(C)CC(=O)OCP(C)C, C7H16NO2P, calculated (isolated molecules, harmonic)**

Frequencies (harmonic, cm-1): 22, 48, 62, 76, 135, 156, 193, 205, 220, 226, 238, 242, 260, 280, 356, 380, 411, 420, 512, 583, 670, 696, 727, 737, 785, 838, 856, 891, 918, 967, 969, 989, 1002, 1078, 1105, 1124, 1183, 1199, 1206, 1296, 1316, 1325, 1336, 1345, 1365, 1394, 1442, 1449, 1455, 1461, 1472, 1475, 1479, 1483, 1488, 1499, 1521, 1534, 1792, 2995, 3005, 3031, 3034, 3041, 3073, 3074, 3080, 3087, 3112, 3114, 3116, 3125, 3127, 3138, 3139
Zero-point energy: 144.6 kcal/mol
Entropy at 298.15 K (vibrations below 60 cm^-1 counted as 60): 495.4 J/(mol K)
Rotational constants (GHz): 2.029, 0.453, 0.438